Calculated positions (Å), relaxed positions (Å), forces (eV/Å, ±0.009) and work on the way back, half of force times distance (eV), a distorted molecule. Atoms in the order of the SMILES, hydrogens last

# C[Si](C)(C)C[C@H](Br)c1ccco1

| atom | x (Å) | y (Å) | z (Å) | x0 (Å) | y0 (Å) | z0 (Å) | Fx (eV/Å) | Fy (eV/Å) | Fz (eV/Å) | work (eV) |
| --- | --- | --- | --- | --- | --- | --- | --- | --- | --- | --- |
| C1 | -1.77 | -0.58 | -0.18 | -1.77 | -0.58 | -0.18 | 3.53 | -4.52 | -2.18 | 0.00 |
| Si2 | -0.39 | -0.97 | 1.01 | -0.39 | -0.97 | 1.01 | 0.05 | -0.08 | -0.06 | 0.00 |
| C3 | -1.11 | -1.53 | 2.64 | -1.11 | -1.53 | 2.64 | -0.02 | 0.00 | 0.00 | 0.00 |
| C4 | 0.71 | -2.30 | 0.29 | 0.71 | -2.30 | 0.29 | 0.02 | 0.01 | 0.02 | 0.00 |
| C5 | 0.66 | 0.56 | 1.38 | 0.66 | 0.56 | 1.38 | -0.01 | 0.03 | -0.01 | 0.00 |
| C6 | 1.58 | 0.98 | 0.25 | 1.58 | 0.98 | 0.25 | -0.01 | 0.00 | 0.00 | 0.00 |
| Br7 | 2.72 | 2.50 | 0.83 | 2.72 | 2.50 | 0.83 | 0.00 | 0.00 | 0.00 | 0.00 |
| C8 | 0.87 | 1.36 | -0.99 | 0.87 | 1.36 | -0.99 | 0.02 | -0.01 | 0.00 | 0.00 |
| C9 | 1.06 | 1.00 | -2.29 | 1.06 | 1.00 | -2.29 | 0.01 | 0.00 | -0.01 | 0.00 |
| C10 | 0.03 | 1.66 | -3.03 | 0.03 | 1.66 | -3.03 | -0.03 | 0.03 | 0.00 | 0.00 |
| C11 | -0.69 | 2.37 | -2.13 | -0.69 | 2.37 | -2.13 | 0.05 | -0.03 | 0.01 | 0.00 |
| O12 | -0.19 | 2.20 | -0.87 | -0.19 | 2.20 | -0.87 | -0.01 | 0.00 | -0.02 | 0.00 |
| H13 | -2.40 | -1.46 | -0.32 | -2.40 | -1.46 | -0.32 | 0.07 | -0.06 | -0.03 | 0.00 |
| H14 | -1.40 | -0.27 | -1.15 | -1.40 | -0.27 | -1.15 | 0.06 | -0.09 | -0.02 | 0.00 |
| H15 | -2.33 | 0.13 | 0.16 | -2.41 | 0.23 | 0.21 | -3.71 | 4.73 | 2.27 | 0.44 |
| H16 | -1.74 | -2.41 | 2.50 | -1.74 | -2.41 | 2.50 | 0.00 | 0.00 | 0.00 | 0.00 |
| H17 | -0.33 | -1.80 | 3.35 | -0.33 | -1.80 | 3.35 | 0.00 | 0.01 | 0.00 | 0.00 |
| H18 | -1.72 | -0.75 | 3.09 | -1.72 | -0.75 | 3.09 | 0.01 | 0.00 | 0.01 | 0.00 |
| H19 | 1.53 | -2.54 | 0.96 | 1.53 | -2.54 | 0.96 | 0.00 | 0.00 | 0.00 | 0.00 |
| H20 | 0.14 | -3.22 | 0.13 | 0.14 | -3.22 | 0.13 | -0.01 | 0.00 | 0.00 | 0.00 |
| H21 | 1.12 | -1.99 | -0.67 | 1.12 | -1.99 | -0.67 | -0.01 | 0.00 | 0.00 | 0.00 |
| H22 | 0.00 | 1.39 | 1.64 | 0.00 | 1.39 | 1.64 | 0.01 | 0.00 | 0.00 | 0.00 |
| H23 | 1.27 | 0.35 | 2.27 | 1.27 | 0.35 | 2.27 | 0.00 | 0.00 | 0.01 | 0.00 |
| H24 | 2.30 | 0.21 | 0.01 | 2.30 | 0.21 | 0.01 | 0.00 | 0.00 | 0.01 | 0.00 |
| H25 | 1.83 | 0.35 | -2.66 | 1.83 | 0.35 | -2.66 | 0.00 | -0.01 | 0.00 | 0.00 |
| H26 | -0.14 | 1.62 | -4.09 | -0.14 | 1.62 | -4.09 | 0.01 | 0.00 | 0.01 | 0.00 |
| H27 | -1.53 | 3.03 | -2.21 | -1.53 | 3.03 | -2.21 | -0.03 | 0.01 | 0.00 | 0.00 |

Sum of the work: 0.44 eV. Energy above the relaxed shape: 0.37 eV